# Calculated geometry and vibrations (isolated molecules, Å, at the energy minimum)

## C[S@](=O)C=C=CO, C4H6O2S

Vibrational wavenumbers, cm⁻¹: 51, 69, 173, 191, 227, 282, 319, 397, 461, 499, 634, 666, 693, 767, 888, 950, 971, 1004, 1134, 1172, 1250, 1322, 1329, 1453, 1463, 1472, 2010, 3044, 3149, 3153, 3160, 3216, 3820
Zero-point energy: 59.2 kcal/mol
Entropy at 298.15 K (vibrations below 60 cm^-1 counted as 60): 380.5 J/(mol K)
Rotational constants (GHz): 5.238, 1.141, 1.044

13
C4H6O2S
H -1.9641 -0.0411 -0.2727
C -0.2295 2.3646 -0.4141
C -0.2120 -1.2307 -0.1706
S -0.2310 1.2096 0.9662
H 0.3031 -3.0306 1.4064
O 1.1786 0.8868 1.2571
O 0.8169 -3.2277 0.6182
C -0.9300 -0.1616 0.0305
H 0.4224 1.9647 -1.1875
H 1.2872 -2.3206 -1.1396
H -1.2459 2.4946 -0.7822
H 0.1560 3.3078 -0.0358
C 0.6484 -2.2159 -0.2758

## N#C[C@H](CCO)C(=O)Nc1nnn[nH]1, C6H8N6O2

Vibrational wavenumbers, cm⁻¹: 39, 51, 67, 102, 108, 139, 182, 211, 215, 271, 315, 340, 376, 382, 453, 478, 588, 635, 640, 736, 742, 752, 783, 806, 861, 919, 948, 982, 1008, 1045, 1063, 1084, 1103, 1122, 1133, 1196, 1254, 1266, 1286, 1314, 1322, 1341, 1358, 1391, 1463, 1469, 1484, 1529, 1586, 1661, 1750, 2292, 3042, 3063, 3091, 3100, 3116, 3404, 3638, 3860
Zero-point energy: 102.9 kcal/mol
Entropy at 298.15 K (vibrations below 60 cm^-1 counted as 60): 477.1 J/(mol K)
Rotational constants (GHz): 1.303, 0.422, 0.374

22
C6H8N6O2
H -0.1870 -1.3889 2.8161
H 0.1621 0.8484 2.4791
C 1.8580 0.2843 1.4369
H 1.6840 -2.2539 1.4754
H -1.4698 2.9719 -1.1603
N -1.3840 1.5235 -3.8714
O 0.6637 -2.0554 -0.3169
N -1.7225 2.5627 -3.1934
H 1.3542 -2.5843 -0.7196
H 0.1620 -0.4172 -0.8811
C 0.6622 -2.2631 1.0931
C 0.4004 0.2749 1.5852
C -0.7591 1.1223 -1.8866
N -0.2261 0.5183 -0.7705
H -1.1731 -1.1910 1.3795
C -0.1483 -1.1663 1.7505
H 0.2079 -3.2266 1.3283
C -0.2453 1.0914 0.4588
O -0.7389 2.1803 0.6875
N -0.7740 0.5923 -3.0861
N 3.0073 0.2480 1.3178
N -1.3337 2.3282 -1.9225